**Calculated enthalpies of isomers (isolated molecules, 298.15 K)**

C11H16ClNO2 (±0.7 kcal/mol)

{"isomer": "COC(CCl)(Cc1ccc(N)cc1)OC", "enthalpy_above_the_lowest_of_these_kcal_per_mol": 0.0}
{"isomer": "CO[C@](O)(Cc1ccc(Cl)cc1)N(C)C", "enthalpy_above_the_lowest_of_these_kcal_per_mol": 0.8}
{"isomer": "COC(CCN)(OC)c1ccc(Cl)cc1", "enthalpy_above_the_lowest_of_these_kcal_per_mol": 5.8}

C9H15NO2S (±0.6 kcal/mol)

{"isomer": "COC(=O)[C@H]1CS[C@@H]2CCN[C@@H]2C1", "enthalpy_above_the_lowest_of_these_kcal_per_mol": 0.0}
{"isomer": "CC(=O)[C@H]1C[C@H]2CSC[C@@H](N)[C@H]2O1", "enthalpy_above_the_lowest_of_these_kcal_per_mol": 5.4}
{"isomer": "C=C(C(=O)OC)[C@H]1CC[C@H](S)NC1", "enthalpy_above_the_lowest_of_these_kcal_per_mol": 11.7}
{"isomer": "CS[C@]1(NC(C)=O)C[C@H]2CCO[C@H]21", "enthalpy_above_the_lowest_of_these_kcal_per_mol": 13.9}
{"isomer": "COc1sc(CO)nc1C(C)(C)C", "enthalpy_above_the_lowest_of_these_kcal_per_mol": 18.4}
{"isomer": "C1CO[C@H]2O[C@H]3CNC[C@H]3[C@@H]2SC1", "enthalpy_above_the_lowest_of_these_kcal_per_mol": 23.8}
{"isomer": "O=[N+]([O-])[C@H]1CCC[C@H]2SCCC[C@@H]21", "enthalpy_above_the_lowest_of_these_kcal_per_mol": 47.2}
{"isomer": "C#C[C@H]1CCN[C@H](S(C)(=O)=O)CC1", "enthalpy_above_the_lowest_of_these_kcal_per_mol": 52.5}

C9H12O3 (±0.2 kcal/mol)

{"isomer": "CC#CCOC(=O)/C=C\\CCO", "enthalpy_above_the_lowest_of_these_kcal_per_mol": 0.0}
{"isomer": "CC#CCOC(=O)/C=C/CCO", "enthalpy_above_the_lowest_of_these_kcal_per_mol": 0.0}

C11H12N2O3 (±0.3 kcal/mol)

{"isomer": "O=C1NC(=O)[C@H](c2ccncc2)[C@H]1CCO", "enthalpy_above_the_lowest_of_these_kcal_per_mol": 0.0}
{"isomer": "O=C1NC(=O)[C@H](c2ccncc2)[C@@H]1CCO", "enthalpy_above_the_lowest_of_these_kcal_per_mol": 1.5}

C9H16O3 (±0.2 kcal/mol)

{"isomer": "COC(=O)[C@@H]1CC[C@@H](CO)CC1", "enthalpy_above_the_lowest_of_these_kcal_per_mol": 0.0}
{"isomer": "COC(=O)[C@@H]1CC[C@H](CO)CC1", "enthalpy_above_the_lowest_of_these_kcal_per_mol": 0.5}

C9H14O3S (±0.2 kcal/mol)

{"isomer": "C=CO[C@H](/C=C\\CC(C)=O)[S@](C)=O", "enthalpy_above_the_lowest_of_these_kcal_per_mol": 0.0}
{"isomer": "C=CO[C@H](/C=C/CC(C)=O)[S@](C)=O", "enthalpy_above_the_lowest_of_these_kcal_per_mol": 0.2}
{"isomer": "C=CO[C@H](/C=C/CC(C)=O)[S@@](C)=O", "enthalpy_above_the_lowest_of_these_kcal_per_mol": 0.3}
{"isomer": "C=CO[C@H](/C=C\\CC(C)=O)[S@@](C)=O", "enthalpy_above_the_lowest_of_these_kcal_per_mol": 0.8}

C5H3N3O (±0.4 kcal/mol)

{"isomer": "N#Cc1ccnc(O)n1", "enthalpy_above_the_lowest_of_these_kcal_per_mol": 0.0}
{"isomer": "c1ncc2ncoc2n1", "enthalpy_above_the_lowest_of_these_kcal_per_mol": 3.2}
{"isomer": "N#Cc1ncc(O)cn1", "enthalpy_above_the_lowest_of_these_kcal_per_mol": 12.2}
{"isomer": "c1cnc2onnc2c1", "enthalpy_above_the_lowest_of_these_kcal_per_mol": 35.3}
{"isomer": "c1ncc2conc2n1", "enthalpy_above_the_lowest_of_these_kcal_per_mol": 43.1}
{"isomer": "c1ncc2nocc2n1", "enthalpy_above_the_lowest_of_these_kcal_per_mol": 44.9}
{"isomer": "c1cnc2nocc2n1", "enthalpy_above_the_lowest_of_these_kcal_per_mol": 47.3}
{"isomer": "c1nncc2oncc12", "enthalpy_above_the_lowest_of_these_kcal_per_mol": 55.5}

C3H8F2Si (±0.3 kcal/mol)

{"isomer": "FC(F)CC[SiH3]", "enthalpy_above_the_lowest_of_these_kcal_per_mol": 0.0}
{"isomer": "FCC[SiH2]CF", "enthalpy_above_the_lowest_of_these_kcal_per_mol": 9.0}
{"isomer": "FCC[C@H](F)[SiH3]", "enthalpy_above_the_lowest_of_these_kcal_per_mol": 13.6}